Computed positions (Å) and forces (kcal/mol/Å, ±0.2), one bond to hydrogen stretched or pressed. Atoms in the order of the SMILES, hydrogens last

molecule                  bond    relaxed length (Å)  length (Å)  force on H, away from its neighbour (kcal/mol/Å)  energy above the relaxed shape (kcal/mol)
C#CC/C=C\[C@H](C=O)C(C)C  C5–H16  1.083               1.408       -109.0                                            23.9
C#C/C=N/CCOC              C1–H9   1.061               0.976       99.7                                              3.9
N#CCc1ccc(CF)o1           C5–H13  1.076               0.989       93.3                                              3.7

C#CC/C=C\[C@H](C=O)C(C)C

Positions:
C1 0.258 3.950 -0.708
C2 0.836 2.903 -0.857
C3 1.512 1.620 -1.052
C4 0.621 0.619 -1.738
C5 0.228 -0.561 -1.254
C6 0.561 -1.139 0.086
C7 0.844 -2.620 -0.003
O8 0.751 -3.293 -0.999
C9 -0.549 -0.926 1.148
C10 -1.897 -1.452 0.669
C11 -0.648 0.539 1.548
H12 -0.244 4.876 -0.573
H13 1.852 1.249 -0.086
H14 2.402 1.787 -1.661
H15 0.280 0.909 -2.725
H16 -0.589 -1.367 -2.070
H17 1.473 -0.691 0.494
H18 1.137 -3.084 0.959
H19 -0.248 -1.502 2.030
H20 -2.262 -0.862 -0.172
H21 -1.842 -2.494 0.352
H22 -2.633 -1.381 1.469
H23 0.296 0.908 1.952
H24 -1.415 0.673 2.310
H25 -0.914 1.157 0.690

Forces:
C1 -0.1 0.4 0.2
C2 -0.4 -0.2 -0.1
C3 1.0 -0.8 1.8
C4 -5.8 -5.5 -6.7
C5 -53.6 -51.0 -53.7
C6 -5.9 -3.9 -4.9
C7 0.2 -2.1 -0.8
O8 0.7 -0.7 1.4
C9 -0.2 -0.1 0.2
C10 -1.0 0.7 0.3
C11 -0.4 0.1 -0.3
H12 0.0 -0.1 -0.1
H13 0.1 0.3 -0.2
H14 -0.1 -0.3 0.0
H15 0.4 0.5 0.7
H16 63.4 62.0 63.4
H17 0.5 0.9 -1.4
H18 -0.1 0.2 0.1
H19 0.1 0.0 -0.2
H20 0.3 -0.4 0.2
H21 0.1 0.0 -0.2
H22 0.4 -0.1 0.1
H23 0.1 0.1 0.1
H24 0.2 -0.1 -0.1
H25 0.1 -0.1 0.3

C#C/C=N/CCOC

Positions:
C1 -2.136 -2.097 -2.895
C2 -1.260 -1.795 -2.121
C3 -0.244 -1.501 -1.156
N4 0.519 -0.491 -1.287
C5 1.481 -0.277 -0.223
C6 1.062 0.917 0.607
O7 -0.086 0.555 1.337
C8 -0.638 1.653 2.022
H9 -2.838 -2.324 -3.534
H10 -0.165 -2.186 -0.309
H11 1.579 -1.148 0.435
H12 2.449 -0.065 -0.677
H13 1.872 1.202 1.288
H14 0.845 1.766 -0.051
H15 -1.510 1.295 2.562
H16 0.076 2.077 2.736
H17 -0.943 2.439 1.325

Forces:
C1 72.7 23.5 65.9
C2 -1.1 -0.5 -0.8
C3 0.6 0.7 -0.2
N4 -0.6 -0.2 -0.5
C5 0.4 0.1 0.7
C6 -0.2 -0.2 -0.1
O7 -0.2 0.0 0.0
C8 0.2 0.7 0.3
H9 -71.7 -23.2 -65.2
H10 0.0 -0.3 0.3
H11 0.1 0.2 -0.2
H12 -0.2 -0.1 0.0
H13 0.0 -0.1 -0.1
H14 0.0 0.0 -0.1
H15 0.1 0.1 -0.1
H16 -0.2 -0.4 -0.4
H17 0.1 -0.4 0.3

N#CCc1ccc(CF)o1

Positions:
N1 -0.056 -3.598 -2.164
C2 -0.394 -2.941 -1.276
C3 -0.807 -2.094 -0.159
C4 -0.149 -0.758 -0.230
C5 0.715 -0.188 -1.104
C6 0.958 1.132 -0.603
C7 0.227 1.255 0.532
C8 0.034 2.358 1.491
F9 -1.202 2.969 1.304
O10 -0.456 0.096 0.777
H11 -1.891 -1.984 -0.183
H12 -0.552 -2.595 0.776
H13 1.088 -0.612 -1.916
H14 1.587 1.890 -1.034
H15 0.805 3.111 1.340
H16 0.062 1.997 2.517

Forces:
N1 0.0 0.0 0.0
C2 -0.1 0.1 0.3
C3 0.2 -0.3 -0.2
C4 0.5 1.4 0.6
C5 -34.9 38.5 75.1
C6 -0.4 -0.1 0.3
C7 0.1 0.5 0.5
C8 0.5 0.5 -0.8
F9 -0.2 0.0 0.1
O10 -0.4 -0.2 0.0
H11 -0.3 0.1 0.0
H12 0.0 0.0 0.0
H13 35.4 -39.6 -76.7
H14 -0.3 -0.3 0.3
H15 -0.3 -0.5 0.2
H16 0.0 -0.1 0.3